## Enthalpies of isomers of C9H13NO3 (calculated, gas phase, 298.15 K, ±0.6 kcal/mol)

{"isomer": "CC(=O)NCC(=O)C(=O)CC1CC1", "relative_enthalpy_kcal_per_mol": 0.0}
{"isomer": "CC(=O)ON1C[C@@H](C2CC2)CC1=O", "relative_enthalpy_kcal_per_mol": 20.1}